**Enthalpies of isomers, computed (isolated molecules, 298.15 K, from a machine-learned potential, ±0.014 eV)**

**C9H17NOSi**

isomer: enthalpy above the lowest of these (eV)
- C=C(/C=C/NC(C)=O)[Si](C)(C)C: 0.000
- C=C(/C=C\NC(C)=O)[Si](C)(C)C: 0.053

**C6H7BrO2**

- O[C@H](Br)Cc1ccco1: 0.000
- CC#C[C@H](CBr)C(=O)O: 0.466
- CC(=O)CCC(Br)=C=O: 0.511
- C#C[C@H](Br)COC(C)=O: 0.946